Calculated positions (Å), relaxed molecules. Atoms in the order of the SMILES, hydrogens last

# NC(=O)C[C@@](N)(O)C(F)(F)F

Bonds of each atom but hydrogen, with their lengths:
N1: C2 1.349, H12 1.000, H13 1.004
C2: N1 1.349, O3 1.221, C4 1.515
O3: C2 1.221
C4: C2 1.515, C5 1.533, H14 1.087, H15 1.092
C5: C4 1.533, N6 1.435, O7 1.401, C8 1.540
N6: C5 1.435, H16 1.012, H17 1.012
O7: C5 1.401, H18 0.973
C8: C5 1.540, F9 1.336, F10 1.333, F11 1.338
F9: C8 1.336
F10: C8 1.333
F11: C8 1.338

Angles: N1–C2–O3 122°, N1–C2–C4 116°, O3–C2–C4 122°, C2–C4–C5 113°, C4–C5–N6 109°, C4–C5–O7 112°, C4–C5–C8 110°, N6–C5–O7 112°, N6–C5–C8 106°, O7–C5–C8 108°, C5–C8–F9 111°, C5–C8–F10 111°, C5–C8–F11 112°, F9–C8–F10 108°, F9–C8–F11 107°, F10–C8–F11 108°

N1: at (1.948, 1.558, 0.982)
C2: at (1.545, 0.649, 0.070)
O3: at (2.286, -0.226, -0.351)
C4: at (0.129, 0.808, -0.444)
C5: at (-0.659, -0.506, -0.479)
N6: at (-1.932, -0.258, -1.092)
O7: at (0.045, -1.517, -1.146)
C8: at (-0.950, -0.982, 0.956)
F9: at (0.177, -1.335, 1.580)
F10: at (-1.763, -2.038, 0.958)
F11: at (-1.525, -0.027, 1.696)
H12: at (1.302, 2.193, 1.406)
H13: at (2.869, 1.460, 1.370)
H14: at (-0.434, 1.550, 0.116)
H15: at (0.208, 1.151, -1.478)
H16: at (-1.777, 0.018, -2.053)
H17: at (-2.464, -1.119, -1.114)
H18: at (0.993, -1.380, -0.976)

# C=C/C=C\CC=O

Bonds of each atom but hydrogen, with their lengths:
C1: C2 1.339, H8 1.080, H9 1.081
C2: C1 1.339, C3 1.453, H10 1.082
C3: C2 1.453, C4 1.343, H11 1.084
C4: C3 1.343, C5 1.501, H12 1.082
C5: C4 1.501, C6 1.511, H13 1.088, H14 1.091
C6: C5 1.511, O7 1.205, H15 1.105
O7: C6 1.205

Angles: C1–C2–C3 123°, C2–C3–C4 126°, C3–C4–C5 126°, C4–C5–C6 110°, C5–C6–O7 124°

C1: at (2.340, -1.618, -0.087)
C2: at (1.356, -0.728, 0.096)
C3: at (-0.043, -1.112, 0.175)
C4: at (-1.087, -0.290, 0.368)
C5: at (-1.029, 1.204, 0.504)
C6: at (-1.427, 1.848, -0.804)
O7: at (-2.397, 2.548, -0.949)
H8: at (3.374, -1.310, -0.140)
H9: at (2.126, -2.673, -0.189)
H10: at (1.609, 0.320, 0.190)
H11: at (-0.247, -2.172, 0.074)
H12: at (-2.079, -0.722, 0.394)
H13: at (-1.710, 1.555, 1.277)
H14: at (-0.018, 1.535, 0.748)
H15: at (-0.766, 1.613, -1.658)

# O=CCC(=O)O/N=C/c1ccc([N+](=O)[O-])cc1

Bonds of each atom but hydrogen, with their lengths:
O1: C2 1.205
C2: O1 1.205, C3 1.514, H18 1.104
C3: C2 1.514, C4 1.509, H19 1.088, H20 1.090
C4: C3 1.509, O5 1.194, O6 1.376
O5: C4 1.194
O6: C4 1.376, N7 1.404
N7: O6 1.404, C8 1.276
C8: N7 1.276, C9 1.463, H21 1.087
C9: C8 1.463, C10 1.396, C17 1.400
C10: C9 1.396, C11 1.388, H22 1.082
C11: C10 1.388, C12 1.384, H23 1.078
C12: C11 1.384, N13 1.470, C16 1.389
N13: C12 1.470, O14 1.221, O15 1.221
O14: N13 1.221
O15: N13 1.221
C16: C12 1.389, C17 1.384, H24 1.079
C17: C9 1.400, C16 1.384, H25 1.081

Angles: O1–C2–C3 123°, C2–C3–C4 114°, C3–C4–O5 125°, C3–C4–O6 117°, O5–C4–O6 117°, C4–O6–N7 112°, O6–N7–C8 110°, N7–C8–C9 120°, C8–C9–C10 119°, C8–C9–C17 122°, C10–C9–C17 120°, C9–C10–C11 121°, C10–C11–C12 118°, C11–C12–N13 119°, C11–C12–C16 123°, N13–C12–C16 119°, C12–N13–O14 117°, C12–N13–O15 117°, O14–N13–O15 125°, C12–C16–C17 119°, C9–C17–C16 120°

O1: at (0.808, -0.457, 3.289)
C2: at (-0.278, 0.057, 3.376)
C3: at (-0.472, 1.552, 3.512)
C4: at (-1.777, 2.063, 2.952)
O5: at (-2.599, 2.675, 3.564)
O6: at (-2.031, 1.815, 1.623)
N7: at (-1.036, 1.023, 1.029)
C8: at (-1.267, 0.878, -0.217)
C9: at (-0.363, 0.066, -1.031)
C10: at (-0.601, -0.026, -2.403)
C11: at (0.236, -0.778, -3.216)
C12: at (1.304, -1.432, -2.627)
N13: at (2.198, -2.230, -3.478)
O14: at (3.132, -2.800, -2.936)
O15: at (1.949, -2.271, -4.673)
C16: at (1.564, -1.365, -1.264)
C17: at (0.724, -0.610, -0.464)
H18: at (-1.195, -0.557, 3.411)
H19: at (0.372, 2.048, 3.037)
H20: at (-0.486, 1.806, 4.572)
H21: at (-2.128, 1.353, -0.681)
H22: at (-1.443, 0.496, -2.838)
H23: at (0.075, -0.863, -4.279)
H24: at (2.408, -1.897, -0.854)
H25: at (0.905, -0.544, 0.600)